Distorted molecules, calculated positions (Å) and forces (eV/Å, ±0.009). Atoms in the order of the SMILES, hydrogens last

**O=C(CC1CCC1)NCCCO**

Energy above the relaxed shape: 0.570 eV

atom,x (Å),y (Å),z (Å),Fx (eV/Å),Fy (eV/Å),Fz (eV/Å)
O1,-0.632,0.858,1.650,-0.280,0.018,0.207
C2,0.385,0.605,1.012,0.273,0.061,-0.320
C3,1.087,-0.726,1.155,-0.011,-0.001,0.044
C4,0.113,-1.875,0.945,-0.042,0.009,-0.001
C5,-0.281,-2.067,-0.541,0.033,0.013,-0.004
C6,0.793,-3.175,-0.651,-0.014,-0.025,0.011
C7,0.814,-3.253,0.893,0.009,-0.016,-0.007
N8,0.940,1.485,0.151,-0.084,-0.051,0.119
C9,0.399,2.817,-0.067,-0.024,0.043,-0.029
C10,-0.585,2.893,-1.229,0.016,-0.051,-0.016
C11,-1.810,2.011,-1.034,0.044,-0.060,0.285
O12,-2.518,2.327,0.144,2.084,-1.903,3.507
H13,1.924,-0.804,0.456,-0.011,0.021,0.009
H14,1.495,-0.771,2.167,0.000,-0.001,0.001
H15,-0.710,-1.771,1.648,0.009,-0.004,-0.008
H16,-0.181,-1.201,-1.196,-0.013,-0.009,0.001
H17,-1.288,-2.466,-0.642,-0.015,-0.004,0.000
H18,0.523,-4.080,-1.191,0.006,0.020,0.004
H19,1.732,-2.800,-1.053,0.006,0.009,-0.010
H20,0.168,-4.046,1.266,0.002,0.014,-0.001
H21,1.785,-3.331,1.380,0.002,-0.005,0.006
H22,1.754,1.198,-0.360,0.005,-0.026,0.004
H23,1.235,3.494,-0.236,0.014,-0.008,0.004
H24,-0.095,3.117,0.854,-0.009,0.006,-0.006
H25,-0.082,2.612,-2.159,0.013,0.010,-0.010
H26,-0.908,3.930,-1.327,0.002,0.015,0.003
H27,-2.494,2.158,-1.869,-0.031,0.016,-0.032
H28,-1.517,0.955,-1.035,0.030,-0.024,-0.059
H29,-1.944,1.819,1.017,-2.013,1.932,-3.701

**CC(=O)NCC=C=CCF**

Energy above the relaxed shape: 0.307 eV

atom,x (Å),y (Å),z (Å),Fx (eV/Å),Fy (eV/Å),Fz (eV/Å)
C1,2.014,1.350,-3.036,1.292,-0.521,-0.170
C2,1.962,0.772,-1.660,0.044,0.257,1.343
O3,2.687,1.156,-0.722,-1.118,-0.802,-1.560
N4,0.985,-0.179,-1.495,1.713,0.050,3.048
C5,0.783,-0.724,-0.107,-2.571,1.129,-1.156
C6,-0.050,0.274,0.788,1.079,-1.440,-1.138
C7,-1.226,-0.039,1.256,2.049,0.697,-0.775
C8,-2.369,-0.348,1.731,-2.528,-0.567,0.706
C9,-2.530,-1.032,3.068,0.413,-0.213,-0.522
F10,-3.130,-2.277,2.887,-0.100,0.186,0.038
H11,1.402,0.809,-3.737,-0.214,-0.129,-0.248
H12,1.717,2.366,-2.986,-0.370,0.955,0.010
H13,3.060,1.344,-3.383,-0.405,-0.048,0.106
H14,0.298,-0.342,-2.168,-0.875,-0.139,-1.029
H15,0.208,-1.653,-0.206,0.281,0.205,0.061
H16,1.724,-0.905,0.321,1.156,-0.129,0.468
H17,0.449,1.201,0.969,0.009,0.502,0.220
H18,-3.282,-0.109,1.149,0.540,-0.236,0.518
H19,-1.558,-1.219,3.533,-0.125,0.175,-0.111
H20,-3.149,-0.449,3.732,-0.267,0.067,0.189

**C[C@@H](COC(F)(F)F)OC(=O)Cc1ccco1**

Energy above the relaxed shape: 7.429 eV

atom,x (Å),y (Å),z (Å),Fx (eV/Å),Fy (eV/Å),Fz (eV/Å)
C1,0.734,-2.222,-2.063,-10.776,0.992,-13.669
C2,-0.496,-1.072,-1.647,4.920,-2.965,-7.785
C3,-1.232,-1.557,-0.623,-5.734,2.063,4.799
O4,-0.487,-1.829,0.556,3.663,1.007,-6.464
C5,-1.030,-2.113,1.563,-2.976,-0.650,12.115
F6,-0.006,-2.377,2.594,-2.223,0.217,-2.453
F7,-1.939,-3.136,1.689,1.325,1.119,-1.068
F8,-1.745,-0.992,2.200,0.992,-1.806,-1.494
O9,0.294,0.004,-1.536,-1.962,4.167,1.695
C10,-0.729,1.192,-1.459,13.708,0.923,4.562
O11,-1.701,1.107,-1.938,-10.250,-0.330,-4.253
C12,0.124,2.369,-0.893,-0.270,2.183,-0.348
C13,0.785,2.205,0.532,-4.554,1.646,-7.969
C14,1.948,2.453,0.978,5.113,-1.857,3.098
C15,1.898,1.864,2.356,-7.133,1.936,-4.863
C16,0.501,1.693,2.508,2.619,-1.920,5.088
O17,-0.116,1.904,1.390,-3.234,-1.135,0.755
H18,0.126,-3.115,-2.271,1.192,-0.121,0.369
H19,1.218,-2.078,-1.361,8.803,1.037,11.847
H20,1.211,-1.761,-3.044,-0.977,-1.238,2.103
H21,-1.189,-0.978,-2.539,0.608,-0.318,0.872
H22,-2.070,-0.703,-0.343,1.814,-2.162,-0.205
H23,-1.770,-2.415,-0.908,-0.612,-1.153,-0.280
H24,0.881,2.656,-1.664,-0.142,-1.054,0.578
H25,-0.503,3.339,-1.020,0.463,-1.637,0.965
H26,2.841,2.566,0.402,0.148,0.392,-0.150
H27,2.588,1.816,3.019,4.277,-0.369,4.175
H28,-0.107,1.262,3.404,1.197,1.032,-2.017

**CN(C[S@@](C)=O)C(=O)CC1CCC1**

Energy above the relaxed shape: 5.879 eV

atom,x (Å),y (Å),z (Å),Fx (eV/Å),Fy (eV/Å),Fz (eV/Å)
C1,-1.950,1.645,1.264,9.713,3.056,-6.458
N2,-1.843,0.504,0.332,4.811,0.290,0.418
C3,-2.920,-0.265,0.327,-4.199,-2.405,-4.584
S4,-3.407,-1.354,1.563,3.930,-3.658,0.298
C5,-1.727,-2.286,1.434,-5.118,-6.252,-0.023
O6,-3.157,-0.741,2.849,-0.937,1.675,2.147
C7,-0.681,0.003,-0.281,1.075,1.392,-4.962
O8,-0.621,-0.921,-1.180,-1.248,1.928,3.895
C9,0.518,1.053,-0.402,4.493,-12.497,5.442
C10,1.722,0.460,-1.240,-2.465,4.268,-0.860
C11,3.052,1.317,-1.251,-1.423,-3.853,7.584
C12,3.754,-0.033,-1.404,1.089,-2.599,1.908
C13,2.452,-0.764,-0.908,-0.565,-2.521,0.003
H14,-2.132,2.545,0.642,-0.729,-0.432,0.918
H15,-0.805,1.864,1.704,-3.057,-0.635,-0.957
H16,-2.470,1.345,1.971,-5.237,-1.770,6.461
H17,-3.775,0.342,0.369,-1.469,1.492,-0.395
H18,-3.053,-0.831,-0.714,0.427,0.774,2.122
H19,-1.707,-2.876,0.523,-0.110,0.563,-0.892
H20,-0.852,-1.810,1.488,2.852,2.454,0.829
H21,-1.794,-3.287,2.092,0.178,2.761,-0.338
H22,0.247,1.907,-0.543,-3.202,9.814,-2.326
H23,0.947,1.058,0.687,-0.537,0.270,-1.456
H24,1.337,0.512,-2.250,0.111,-0.661,-0.491
H25,3.148,1.804,-0.148,0.178,-1.063,-2.519
H26,3.225,1.966,-1.936,0.857,4.344,-4.370
H27,3.932,-0.284,-2.435,0.030,0.061,-0.471
H28,4.655,-0.445,-0.808,-1.036,1.483,-0.895
H29,2.388,-0.956,0.206,0.509,0.129,-1.139
H30,2.036,-1.706,-1.464,1.080,1.588,1.113

**COC(=S)CC1CCC1**

Energy above the relaxed shape: 2.265 eV

atom,x (Å),y (Å),z (Å),Fx (eV/Å),Fy (eV/Å),Fz (eV/Å)
C1,2.378,2.333,1.013,0.054,-0.011,0.017
O2,1.213,1.522,1.170,-0.048,-0.024,0.006
C3,1.349,0.204,1.039,0.076,-0.006,-0.060
S4,2.751,-0.571,0.730,-0.025,0.002,0.017
C5,0.013,-0.467,1.158,-0.174,0.073,0.243
C6,-0.826,-0.219,-0.087,-1.150,-0.017,3.262
C7,-0.535,-1.014,-1.228,7.040,5.540,-7.149
C8,-1.848,-1.096,-1.759,-3.162,-1.654,0.060
C9,-2.148,-1.000,-0.247,-2.357,0.237,1.266
H10,3.119,2.073,1.767,-0.018,0.006,-0.015
H11,2.035,3.353,1.138,-0.006,0.014,0.003
H12,2.811,2.181,0.027,-0.006,0.005,-0.004
H13,0.171,-1.535,1.290,-0.018,0.023,0.005
H14,-0.504,-0.071,2.036,0.053,0.020,0.018
H15,-1.010,0.851,-0.204,0.224,-0.179,-0.469
H16,0.184,-1.754,-1.261,0.783,-2.116,0.663
H17,0.211,-0.195,-2.106,-1.370,-2.058,1.909
H18,-2.095,-2.023,-2.269,-0.262,-0.010,0.037
H19,-2.291,-0.261,-2.301,0.571,0.114,0.063
H20,-2.074,-1.980,0.228,0.003,0.042,-0.010
H21,-3.070,-0.517,0.070,-0.210,-0.001,0.139

**NC(=O)CC(=C=O)c1ccc([N+](=O)[O-])cc1**

Energy above the relaxed shape: 3.192 eV

atom,x (Å),y (Å),z (Å),Fx (eV/Å),Fy (eV/Å),Fz (eV/Å)
N1,0.213,2.033,2.414,-1.621,-3.819,-0.518
C2,0.336,0.668,2.731,-3.387,3.689,0.200
O3,1.098,0.367,3.556,4.350,-1.952,2.768
C4,-0.839,-0.219,2.574,0.935,0.755,-7.246
C5,-1.397,-0.005,0.992,6.922,-1.855,3.927
C6,-2.552,0.334,0.837,-11.123,4.562,0.061
O7,-3.664,0.818,0.813,3.257,-1.909,-0.243
C8,-0.528,-0.117,-0.119,1.867,-3.688,-0.665
C9,-1.018,-0.126,-1.418,-3.709,4.067,3.040
C10,-0.221,-0.189,-2.461,-0.210,-0.862,-4.184
C11,1.003,-0.746,-2.369,1.970,-1.081,1.923
N12,1.804,-1.009,-3.599,0.117,0.124,1.815
O13,1.293,-0.795,-4.692,0.687,-0.275,0.522
O14,2.942,-1.424,-3.334,-0.645,0.207,-1.272
C15,1.520,-1.118,-1.031,-3.714,2.611,-3.117
C16,0.739,-0.774,0.056,-0.918,1.019,-2.034
H17,0.982,2.521,2.723,1.594,1.697,0.184
H18,-0.396,2.237,1.666,-0.109,0.956,-0.770
H19,-0.565,-1.212,2.588,0.633,-2.036,0.487
H20,-1.586,0.013,3.184,-2.925,1.039,2.723
H21,-2.020,0.430,-1.559,1.337,-1.364,0.086
H22,-0.725,0.010,-3.407,0.784,-0.025,-0.111
H23,2.489,-1.379,-1.029,3.050,-1.485,0.550
H24,1.063,-0.989,1.010,0.858,-0.371,1.874